Distorted molecules: calculated forces (eV/Å, ±0.009) and positions (Å); atoms in the order of the SMILES, hydrogens last

**C#CC[C@H]1NC(=O)[C@H]1CO**

Energy above the relaxed shape: 8.104 eV

{"atoms": ["C", "C", "C", "C", "N", "C", "O", "C", "C", "O", "H", "H", "H", "H", "H", "H", "H", "H", "H"],
 "forces": [[4.825, -1.278, 4.307], [-1.551, 1.131, -2.556], [-22.675, -2.965, 5.272], [15.968, -6.397, -9.876], [7.744, -5.823, 6.961], [6.027, 5.536, 2.185], [-6.203, -5.751, -2.206], [1.092, 1.143, -2.654], [0.334, -7.939, -3.463], [-4.674, 0.575, 3.222], [-1.756, 0.509, -1.577], [-0.148, 3.535, 3.579], [1.87, 0.399, -0.229], [-0.004, 1.734, 1.606], [-3.653, 6.973, -4.546], [-2.149, 1.575, 0.954], [0.726, 2.717, -0.766], [1.758, 0.696, 1.252], [2.469, 3.63, -1.462]],
 "positions": [[-3.183, 0.099, -1.93], [-2.265, -0.132, -1.107], [-1.053, -0.376, -0.16], [0.029, -0.458, -0.652], [0.453, 0.702, -1.389], [1.501, 0.804, -0.473], [2.525, 1.856, -0.144], [1.258, -0.512, 0.355], [1.057, -0.268, 1.923], [0.466, 0.82, 2.216], [-3.856, 0.371, -2.633], [-1.28, 0.222, 0.589], [-1.592, -1.305, 0.27], [0.09, -1.384, -1.421], [0.21, 1.437, -1.805], [2.111, -1.294, 0.042], [0.474, -1.285, 2.3], [2.018, -0.533, 2.245], [0.872, 1.568, 1.951]]}

**O=C(CC(F)(F)F)/N=C/S**

Energy above the relaxed shape: 1.937 eV

{"atoms": ["O", "C", "C", "C", "F", "F", "F", "N", "C", "S", "H", "H", "H", "H"],
 "forces": [[-0.247, 0.947, -1.15], [0.888, -0.906, -2.014], [-0.916, 6.377, 6.841], [-0.973, -1.76, -1.438], [-1.147, -1.627, -0.929], [0.439, 0.494, -0.126], [0.382, 0.124, 0.287], [-0.323, -0.057, 0.397], [-0.076, 0.015, -0.007], [0.002, -0.05, -0.006], [0.832, -2.169, -2.339], [1.147, -1.397, 0.47], [-0.014, 0.002, 0.005], [0.006, 0.006, 0.008]],
 "positions": [[-0.309, -0.189, -1.582], [0.08, -0.05, -0.451], [-0.44, -0.972, 0.518], [-1.751, -1.549, 0.454], [-1.525, -2.539, -0.407], [-2.21, -2.104, 1.586], [-2.73, -0.788, -0.036], [1.188, 0.76, -0.07], [1.442, 1.709, -0.885], [2.762, 2.805, -0.692], [-0.739, -0.014, 1.517], [0.246, -1.419, 1.163], [0.836, 1.895, -1.772], [3.219, 2.232, 0.43]]}

**N#Cc1ccc([C@H]2CO2)cc1**

Energy above the relaxed shape: 1.438 eV

{"atoms": ["N", "C", "C", "C", "C", "C", "C", "C", "O", "C", "C", "H", "H", "H", "H", "H", "H", "H"],
 "forces": [[1.037, 0.513, 0.064], [-1.575, -0.2, 0.472], [0.216, -3.488, -3.233], [2.407, 1.042, 1.371], [-2.145, 3.266, 2.029], [2.877, -0.05, -1.281], [1.045, -4.1, 1.627], [0.66, 4.769, -1.426], [0.152, -0.688, -0.387], [-6.139, 2.779, 2.666], [1.719, -2.696, -1.732], [-2.226, 0.67, 0.668], [0.129, -1.761, -1.198], [-0.907, 0.758, -0.091], [-1.704, -1.34, 0.266], [0.569, -0.27, 0.337], [4.784, -1.127, -1.573], [-0.902, 1.925, 1.42]],
 "positions": [[-3.418, -2.958, -1.375], [-2.507, -2.296, -1.063], [-1.513, -1.401, -0.511], [-1.819, -0.348, 0.228], [-0.701, 0.371, 0.659], [0.55, 0.118, 0.259], [1.66, 1.091, 0.585], [1.624, 2.474, 0.508], [1.444, 1.931, 1.786], [0.889, -1.012, -0.569], [-0.217, -1.724, -0.945], [-2.764, -0.201, 0.586], [-0.834, 1.305, 1.336], [2.653, 0.565, 0.616], [2.588, 3.113, 0.35], [0.726, 2.953, 0.064], [1.821, -1.137, -0.819], [-0.012, -2.662, -1.626]]}

**C=C/C=C(/CC(=O)O)C(=O)c1ccco1**

Energy above the relaxed shape: 0.447 eV

{"atoms": ["C", "C", "C", "C", "C", "C", "O", "O", "C", "O", "C", "C", "C", "C", "O", "H", "H", "H", "H", "H", "H", "H", "H", "H", "H"],
 "forces": [[0.021, 0.128, 0.335], [1.134, 2.411, 0.944], [-0.15, -0.24, -1.295], [-0.713, -1.575, -0.65], [0.419, 0.452, 0.386], [3.462, 2.161, -0.739], [-3.076, -3.627, 1.455], [1.238, 2.115, -0.863], [-0.804, 0.906, -0.838], [0.677, -0.437, 0.825], [0.921, 0.214, 0.474], [0.036, -0.048, -0.112], [0.269, -1.845, 1.299], [-1.107, 2.467, -2.371], [-0.445, -0.411, -0.056], [-0.057, -0.06, -0.227], [-0.119, -0.261, 0.085], [-0.579, -1.18, 0.184], [-0.165, -0.431, 0.236], [-0.416, -0.193, 0.433], [0.027, 0.324, -0.383], [-1.228, -0.621, 0.153], [0.151, -0.027, 0.122], [-0.125, 0.24, -0.121], [0.629, -0.462, 0.72]],
 "positions": [[-0.581, -0.081, 3.277], [-0.425, 0.083, 1.958], [-0.694, -0.931, 1.026], [-0.555, -0.842, -0.312], [-1.112, -1.992, -1.194], [-2.625, -1.847, -1.494], [-3.397, -2.65, -1.198], [-2.983, -0.757, -2.124], [-0.056, 0.297, -1.072], [-0.68, 0.694, -2.082], [1.142, 0.989, -0.675], [1.663, 2.204, -1.045], [2.88, 2.366, -0.34], [3.021, 1.198, 0.453], [1.983, 0.389, 0.238], [-0.345, 0.697, 3.996], [-0.943, -1.01, 3.678], [-0.018, 1.076, 1.621], [-1.145, -1.828, 1.399], [-0.535, -2.006, -2.14], [-0.997, -2.937, -0.643], [-2.158, -0.176, -2.256], [1.188, 2.863, -1.758], [3.614, 3.147, -0.365], [3.794, 0.879, 1.085]]}